# Bonds broken and formed (calculated, gas phase, 298.15 K, bond dissociation enthalpies in kJ/mol, ±2 kJ/mol)

CC(=O)N1C=CC=CC1 + hydrogen ([H][H]) → acetaldehyde (CC=O) + C1=CCNC=C1: ΔH 43.0 kJ/mol
  broken: C-N in CC(=O)N1C=CC=CC1 299.1, H-H in hydrogen ([H][H]) 435.4
  formed: C-H in acetaldehyde (CC=O) 372.9, N-H in C1=CCNC=C1 318.6